**Conformers, computed (isolated molecules, atoms numbered as in the SMILES, hydrogens last, ±0.1 kcal/mol)**

**COC(=O)CO/C=C\C=O**

conformer	shape	ΔE (kcal/mol)
1	C1-O2-C3-O4 0°; O2-C3-C5-O6 -170°; C3-C5-O6-C7 -71°; C5-O6-C7-C8 179°; C7-C8-C9-O10 179°	0.00
2	C1-O2-C3-O4 0°; O2-C3-C5-O6 6°; C3-C5-O6-C7 -77°; C5-O6-C7-C8 172°; C7-C8-C9-O10 180°	0.64
3	C1-O2-C3-O4 -1°; O2-C3-C5-O6 -11°; C3-C5-O6-C7 79°; C5-O6-C7-C8 -170°; C7-C8-C9-O10 -180°	0.65
4	C1-O2-C3-O4 0°; O2-C3-C5-O6 -179°; C3-C5-O6-C7 -179°; C5-O6-C7-C8 -177°; C7-C8-C9-O10 -180°	1.87

**FC(F)/C=C\c1ccco1**

conformer	shape	ΔE (kcal/mol)
1	F1-C2-C4-C5 133°; C4-C5-C6-C7 -179°	0.00
2	F1-C2-C4-C5 -88°; C4-C5-C6-C7 25°	0.31
3	F1-C2-C4-C5 59°; C4-C5-C6-C7 1°	2.89
4	F1-C2-C4-C5 -60°; C4-C5-C6-C7 180°	3.90

**CN(C)/C=C/[C@H](O)B(O)O**

conformer	shape	ΔE (kcal/mol)
1	C1-N2-C4-C5 -148°; C4-C5-C6-O7 -117°; C5-C6-O7-H20 41°; C5-C6-B8-O9 -69°; C6-B8-O9-H21 180°; hydrogen bond O10-H···O7 2.10 Å	0.00
2	C1-N2-C4-C5 -9°; C4-C5-C6-O7 -120°; C5-C6-O7-H20 48°; C5-C6-B8-O9 -51°; C6-B8-O9-H21 4°; hydrogen bond O10-H···O7 2.12 Å	0.99
3	C1-N2-C4-C5 148°; C4-C5-C6-O7 -113°; C5-C6-O7-H20 50°; C5-C6-B8-O9 132°; C6-B8-O9-H21 -2°; hydrogen bond O9-H···O7 2.13 Å	1.12
4	C1-N2-C4-C5 -146°; C4-C5-C6-O7 -125°; C5-C6-O7-H20 -141°; C5-C6-B8-O9 -40°; C6-B8-O9-H21 6°; hydrogen bond O7-H···O10 2.21 Å	2.47
5	C1-N2-C4-C5 152°; C4-C5-C6-O7 95°; C5-C6-O7-H20 23°; C5-C6-B8-O9 124°; C6-B8-O9-H21 -1°; hydrogen bond O9-H···O7 2.08 Å	2.89

**CN(C)/C=C\[C@H](O)B(O)O**

conformer	shape	ΔE (kcal/mol)
1	C1-N2-C4-C5 -73°; C4-C5-C6-O7 -127°; C5-C6-O7-H20 51°; C5-C6-B8-O9 -66°; C6-B8-O9-H21 179°; hydrogen bond O10-H···O7 2.08 Å	0.00
2	C1-N2-C4-C5 -68°; C4-C5-C6-O7 -128°; C5-C6-O7-H20 60°; C5-C6-B8-O9 -41°; C6-B8-O9-H21 8°; hydrogen bond O10-H···O7 2.15 Å	2.50
3	C1-N2-C4-C5 -67°; C4-C5-C6-O7 -132°; C5-C6-O7-H20 59°; C5-C6-B8-O9 -20°; C6-B8-O9-H21 6°	5.33

**C=CC/C=C/S[C@H](C=C)NC(C)=O**

conformer	shape	ΔE (kcal/mol)
1	C1-C2-C3-C4 -114°; C2-C3-C4-C5 -103°; C4-C5-S6-C7 -112°; C5-S6-C7-C8 -169°; S6-C7-C8-C9 -131°	0.00
2	C1-C2-C3-C4 -116°; C2-C3-C4-C5 -120°; C4-C5-S6-C7 -136°; C5-S6-C7-C8 -173°; S6-C7-C8-C9 -131°	0.46
3	C1-C2-C3-C4 116°; C2-C3-C4-C5 112°; C4-C5-S6-C7 -138°; C5-S6-C7-C8 -174°; S6-C7-C8-C9 -131°	0.62
4	C1-C2-C3-C4 -123°; C2-C3-C4-C5 117°; C4-C5-S6-C7 -135°; C5-S6-C7-C8 -174°; S6-C7-C8-C9 -130°	1.19
5	C1-C2-C3-C4 -118°; C2-C3-C4-C5 -113°; C4-C5-S6-C7 128°; C5-S6-C7-C8 64°; S6-C7-C8-C9 -124°	1.77

**C=CC/C=C\S[C@H](C=C)NC(C)=O**

conformer	shape	ΔE (kcal/mol)
1	C1-C2-C3-C4 -9°; C2-C3-C4-C5 112°; C4-C5-S6-C7 -132°; C5-S6-C7-C8 -173°; S6-C7-C8-C9 -129°	0.00
2	C1-C2-C3-C4 7°; C2-C3-C4-C5 -115°; C4-C5-S6-C7 98°; C5-S6-C7-C8 53°; S6-C7-C8-C9 -126°	0.16
3	C1-C2-C3-C4 -120°; C2-C3-C4-C5 114°; C4-C5-S6-C7 -127°; C5-S6-C7-C8 -174°; S6-C7-C8-C9 -129°	0.21
4	C1-C2-C3-C4 -119°; C2-C3-C4-C5 -98°; C4-C5-S6-C7 -156°; C5-S6-C7-C8 -174°; S6-C7-C8-C9 5°	1.27
5	C1-C2-C3-C4 -119°; C2-C3-C4-C5 -100°; C4-C5-S6-C7 -156°; C5-S6-C7-C8 -179°; S6-C7-C8-C9 112°	1.46